Conformers (computed, isolated molecules, atoms numbered as in the SMILES, hydrogens last, machine-learned potential, ±0.1 kcal/mol):

COc1ccc(/C=C\C(=O)OCS)cc1:

conformer,shape,ΔE (kcal/mol)
1,C1-O2-C3-C4 -1°; C5-C6-C7-C8 2°; C7-C8-C9-O10 -3°; C8-C9-O11-C12 -180°; C9-O11-C12-S13 78°,0.00
2,C1-O2-C3-C4 -1°; C5-C6-C7-C8 -176°; C7-C8-C9-O10 -3°; C8-C9-O11-C12 -179°; C9-O11-C12-S13 78°,0.12
3,C1-O2-C3-C4 179°; C5-C6-C7-C8 35°; C7-C8-C9-O10 -146°; C8-C9-O11-C12 180°; C9-O11-C12-S13 -79°,1.61
4,C1-O2-C3-C4 180°; C5-C6-C7-C8 39°; C7-C8-C9-O10 -155°; C8-C9-O11-C12 179°; C9-O11-C12-S13 -79°,1.65

COC(=O)c1cnc(C(C)=O)nc1:

conformer,shape,ΔE (kcal/mol)
1,C1-O2-C3-O4 0°; O2-C3-C5-C6 179°; N7-C8-C9-C10 0°,0.00
2,C1-O2-C3-O4 0°; O2-C3-C5-C6 180°; N7-C8-C9-C10 -179°,0.14

CC(=O)CC(=O)Nc1cccc(OC(C)=O)c1:

conformer,shape,ΔE (kcal/mol)
1,C1-C2-C4-C5 -156°; C2-C4-C5-O6 159°; C4-C5-N7-C8 -178°; C5-N7-C8-C9 -175°; C11-C12-O13-C14 -70°; hydrogen bond N7-H···O3 1.88 Å,0.00
2,C1-C2-C4-C5 145°; C2-C4-C5-O6 -150°; C4-C5-N7-C8 179°; C5-N7-C8-C9 -8°; C11-C12-O13-C14 -121°; hydrogen bond N7-H···O3 1.91 Å,0.22
3,C1-C2-C4-C5 144°; C2-C4-C5-O6 -152°; C4-C5-N7-C8 179°; C5-N7-C8-C9 -4°; C11-C12-O13-C14 119°; hydrogen bond N7-H···O3 1.90 Å,0.29
4,C1-C2-C4-C5 -146°; C2-C4-C5-O6 151°; C4-C5-N7-C8 -178°; C5-N7-C8-C9 5°; C11-C12-O13-C14 66°; hydrogen bond N7-H···O3 1.90 Å,0.32

CC(C)c1nnncc1C(=O)N[C@H]1C[C@H](C=O)[C@H](F)C1:

conformer,shape,ΔE (kcal/mol)
1,C1-C2-C4-N5 -19°; C8-C9-C10-O11 129°; C9-C10-N12-C13 179°; C10-N12-C13-C14 -57°; C14-C15-C16-O17 8°,0.00
2,C1-C2-C4-N5 -49°; C8-C9-C10-O11 40°; C9-C10-N12-C13 177°; C10-N12-C13-C14 -57°; C14-C15-C16-O17 8°,0.28
3,C1-C2-C4-N5 -81°; C8-C9-C10-O11 -129°; C9-C10-N12-C13 179°; C10-N12-C13-C14 -64°; C14-C15-C16-O17 -11°,0.61
4,C1-C2-C4-N5 -136°; C8-C9-C10-O11 -119°; C9-C10-N12-C13 -177°; C10-N12-C13-C14 -57°; C14-C15-C16-O17 10°,0.85
5,C1-C2-C4-N5 -52°; C8-C9-C10-O11 44°; C9-C10-N12-C13 178°; C10-N12-C13-C14 -57°; C14-C15-C16-O17 133°,1.21

CC(C)c1nnncc1C(=O)N[C@H]1C[C@H](F)[C@@H](C=O)C1:

conformer,shape,ΔE (kcal/mol)
1,C1-C2-C4-N5 78°; C8-C9-C10-O11 -134°; C9-C10-N12-C13 -173°; C10-N12-C13-C14 78°; C15-C17-C18-O19 106°; hydrogen bond N12-H···O19 2.14 Å,0.00
2,C1-C2-C4-N5 -81°; C8-C9-C10-O11 137°; C9-C10-N12-C13 -180°; C10-N12-C13-C14 89°; C15-C17-C18-O19 104°; hydrogen bond N12-H···O19 2.13 Å,0.09
3,C1-C2-C4-N5 -74°; C8-C9-C10-O11 -37°; C9-C10-N12-C13 -168°; C10-N12-C13-C14 167°; C15-C17-C18-O19 -4°,1.89
4,C1-C2-C4-N5 80°; C8-C9-C10-O11 -134°; C9-C10-N12-C13 180°; C10-N12-C13-C14 168°; C15-C17-C18-O19 5°,2.45

CC(C)c1nnncc1C(=O)N[C@@H]1C[C@H](C=O)[C@H](F)C1:

conformer,shape,ΔE (kcal/mol)
1,C1-C2-C4-N5 78°; C8-C9-C10-O11 -128°; C9-C10-N12-C13 171°; C10-N12-C13-C14 -68°; C14-C15-C16-O17 -3°,0.00
2,C1-C2-C4-N5 65°; C8-C9-C10-O11 41°; C9-C10-N12-C13 -178°; C10-N12-C13-C14 -162°; C14-C15-C16-O17 -9°; hydrogen bond N12-H···O17 2.24 Å,1.28
3,C1-C2-C4-N5 -44°; C8-C9-C10-O11 -132°; C9-C10-N12-C13 178°; C10-N12-C13-C14 -80°; C14-C15-C16-O17 133°,2.01
4,C1-C2-C4-N5 -45°; C8-C9-C10-O11 -132°; C9-C10-N12-C13 176°; C10-N12-C13-C14 -78°; C14-C15-C16-O17 138°,2.03
5,C1-C2-C4-N5 78°; C8-C9-C10-O11 -131°; C9-C10-N12-C13 -172°; C10-N12-C13-C14 -156°; C14-C15-C16-O17 129°,2.51